# Calculated isomers (gas phase, 298.15 K)

## C8H8ClN (±0.2 kcal/mol)

isomer              relative enthalpy (kcal/mol)
N/C=C\c1ccc(Cl)cc1  0.0
N/C=C/c1ccc(Cl)cc1  0.3

## C18H26O2S (±0.3 kcal/mol)

isomer                                         relative enthalpy (kcal/mol)
C[C@@H]1CSCCCC[C@@H]1C(=O)[C@H]1CCc2ccoc2CC1   0.0
C[C@@H]1CSCCCC[C@H]1C(=O)[C@@H]1CCc2ccoc2CC1   0.3
C[C@@H]1CSCCCC[C@H]1C(=O)[C@H]1CCc2ccoc2CC1    0.4
C[C@@H]1CSCCCC[C@@H]1C(=O)[C@@H]1CCc2ccoc2CC1  0.5

## C6H11N3SSi (±0.5 kcal/mol)

isomer                 relative enthalpy (kcal/mol)
C[Si](C)(C)Sc1cncnn1   0.0
C=CC[Si](C)(C)c1nnsn1  20.4

## C13H14N2O (±0.3 kcal/mol)

isomer                            relative enthalpy (kcal/mol)
C=CO[C@@H](/C=C/c1ccc(C#N)cc1)CN  0.0
C=CO[C@@H](/C=C\c1ccc(C#N)cc1)CN  1.4

## C10H18O3S (±0.2 kcal/mol)

isomer                                 relative enthalpy (kcal/mol)
CC(C)[C@@H]1C[C@H](S(C)(=O)=O)CCC1=O   0.0
CC(C)[C@@H]1C[C@@H](S(C)(=O)=O)CCC1=O  0.4

## C12H17NO (±0.6 kcal/mol)

isomer                   relative enthalpy (kcal/mol)
CCNC(=O)c1cccc(C(C)C)c1  0.0
CCCNC(=O)c1cccc(CC)c1    1.1

## C14H23N3 (±0.3 kcal/mol)

isomer                                     relative enthalpy (kcal/mol)
CNc1cn[nH]c1C[C@@H]1CCC[C@@H]2CCC[C@H]21   0.0
CNc1cn[nH]c1C[C@@H]1CCC[C@@H]2CCC[C@@H]21  0.8
CNc1cn[nH]c1C[C@@H]1CCC[C@H]2CCC[C@H]21    1.1
CNc1cn[nH]c1C[C@@H]1CCC[C@H]2CCC[C@@H]21   2.4

## C12H9F2N3O2 (±0.8 kcal/mol)

isomer                                          relative enthalpy (kcal/mol)
FC(F)(CCc1coc2ccncc12)c1ncno1                   0.0
C#Cc1nnnc2c1C[C@@H]([C@H](C(F)F)[C@H](O)C#C)O2  94.9